Electron affinities of radicals (calculated, gas phase, 298.15 K, machine-learned potential, ±0.5 kcal/mol)

radical: anion, electron affinity (kcal/mol)
CC([CH]C(=O)O)N(C)C: CC([CH-]C(=O)O)N(C)C, 42.8
CC(CC([O])=O)N(C)C: CC(CC(=O)[O-])N(C)C, 73.2